Bond dissociation enthalpies (calculated, isolated molecules, 298.15 K, machine-learned potential, ±2 kJ/mol)

**O=[N+]([O-])N1CCC(Br)C1**

{"bond": "N-N", "radicals_formed": "O=[N+][O-] + BrC1CC[N]C1", "bond_dissociation_enthalpy_kj_per_mol": 189}
{"bond": "C-Br", "radicals_formed": "O=[N+]([O-])N1C[CH]CC1 + bromine atom, [Br]", "bond_dissociation_enthalpy_kj_per_mol": 286}
{"bond": "C-H", "radicals_formed": "O=[N+]([O-])N1[CH]C(Br)CC1 + hydrogen atom, [H]", "bond_dissociation_enthalpy_kj_per_mol": 371}
{"bond": "C-H", "radicals_formed": "O=[N+]([O-])N1[CH]CC(Br)C1 + hydrogen atom, [H]", "bond_dissociation_enthalpy_kj_per_mol": 389}
{"bond": "C-H", "radicals_formed": "O=[N+]([O-])N1C[CH]C(Br)C1 + hydrogen atom, [H]", "bond_dissociation_enthalpy_kj_per_mol": 403}
{"bond": "C-H", "radicals_formed": "O=[N+]([O-])N1CC[C](Br)C1 + hydrogen atom, [H]", "bond_dissociation_enthalpy_kj_per_mol": 407}

**O=[N+]([O-])N1CCC(C(F)(F)F)C1**

{"bond": "N-N", "radicals_formed": "O=[N+][O-] + FC(F)(F)C1CC[N]C1", "bond_dissociation_enthalpy_kj_per_mol": 189}
{"bond": "C-H", "radicals_formed": "O=[N+]([O-])N1[CH]CC(C(F)(F)F)C1 + hydrogen atom, [H]", "bond_dissociation_enthalpy_kj_per_mol": 388}
{"bond": "C-H", "radicals_formed": "O=[N+]([O-])N1[CH]C(C(F)(F)F)CC1 + hydrogen atom, [H]", "bond_dissociation_enthalpy_kj_per_mol": 388}
{"bond": "C-C", "radicals_formed": "O=[N+]([O-])N1C[CH]CC1 + F[C](F)F", "bond_dissociation_enthalpy_kj_per_mol": 408}
{"bond": "C-H", "radicals_formed": "O=[N+]([O-])N1C[CH]C(C(F)(F)F)C1 + hydrogen atom, [H]", "bond_dissociation_enthalpy_kj_per_mol": 416}
{"bond": "C-H", "radicals_formed": "O=[N+]([O-])N1CC[C](C(F)(F)F)C1 + hydrogen atom, [H]", "bond_dissociation_enthalpy_kj_per_mol": 416}
{"bond": "C-F", "radicals_formed": "O=[N+]([O-])N1CCC([C](F)F)C1 + fluorine atom, [F]", "bond_dissociation_enthalpy_kj_per_mol": 533}

**O=[N+]([O-])N1CCC(C2CC2)C1**

{"bond": "N-N", "radicals_formed": "O=[N+][O-] + C1CC(C2CC2)C[N]1", "bond_dissociation_enthalpy_kj_per_mol": 198}
{"bond": "C-H", "radicals_formed": "O=[N+]([O-])N1[CH]CC(C2CC2)C1 + hydrogen atom, [H]", "bond_dissociation_enthalpy_kj_per_mol": 385}
{"bond": "C-H", "radicals_formed": "O=[N+]([O-])N1[CH]C(C2CC2)CC1 + hydrogen atom, [H]", "bond_dissociation_enthalpy_kj_per_mol": 387}
{"bond": "C-H", "radicals_formed": "O=[N+]([O-])N1CC[C](C2CC2)C1 + hydrogen atom, [H]", "bond_dissociation_enthalpy_kj_per_mol": 399}
{"bond": "C-C", "radicals_formed": "O=[N+]([O-])N1C[CH]CC1 + [CH]1CC1", "bond_dissociation_enthalpy_kj_per_mol": 408}
{"bond": "C-H", "radicals_formed": "O=[N+]([O-])N1C[CH]C(C2CC2)C1 + hydrogen atom, [H]", "bond_dissociation_enthalpy_kj_per_mol": 414}
{"bond": "C-H", "radicals_formed": "O=[N+]([O-])N1CCC([C]2CC2)C1 + hydrogen atom, [H]", "bond_dissociation_enthalpy_kj_per_mol": 448}
{"bond": "C-H", "radicals_formed": "O=[N+]([O-])N1CCC(C2[CH]C2)C1 + hydrogen atom, [H]", "bond_dissociation_enthalpy_kj_per_mol": 457}

**O=[N+]([O-])N1CCC(CO)C1**

{"bond": "N-N", "radicals_formed": "O=[N+][O-] + OCC1CC[N]C1", "bond_dissociation_enthalpy_kj_per_mol": 197}
{"bond": "C-C", "radicals_formed": "O=[N+]([O-])N1C[CH]CC1 + [CH2]O", "bond_dissociation_enthalpy_kj_per_mol": 356}
{"bond": "C-H", "radicals_formed": "O=[N+]([O-])N1[CH]C(CO)CC1 + hydrogen atom, [H]", "bond_dissociation_enthalpy_kj_per_mol": 385}
{"bond": "C-H", "radicals_formed": "O=[N+]([O-])N1[CH]CC(CO)C1 + hydrogen atom, [H]", "bond_dissociation_enthalpy_kj_per_mol": 385}
{"bond": "C-O", "radicals_formed": "[CH2]C1CCN([N+](=O)[O-])C1 + hydroxyl radical, [OH]", "bond_dissociation_enthalpy_kj_per_mol": 394}
{"bond": "C-H", "radicals_formed": "O=[N+]([O-])N1CCC([CH]O)C1 + hydrogen atom, [H]", "bond_dissociation_enthalpy_kj_per_mol": 397}
{"bond": "C-H", "radicals_formed": "O=[N+]([O-])N1CC[C](CO)C1 + hydrogen atom, [H]", "bond_dissociation_enthalpy_kj_per_mol": 410}
{"bond": "C-H", "radicals_formed": "O=[N+]([O-])N1C[CH]C(CO)C1 + hydrogen atom, [H]", "bond_dissociation_enthalpy_kj_per_mol": 415}
{"bond": "O-H", "radicals_formed": "[O]CC1CCN([N+](=O)[O-])C1 + hydrogen atom, [H]", "bond_dissociation_enthalpy_kj_per_mol": 441}

**O=[N+]([O-])N1CCC(Cl)C1**

{"bond": "N-N", "radicals_formed": "O=[N+][O-] + ClC1CC[N]C1", "bond_dissociation_enthalpy_kj_per_mol": 189}
{"bond": "C-Cl", "radicals_formed": "O=[N+]([O-])N1C[CH]CC1 + chlorine atom, [Cl]", "bond_dissociation_enthalpy_kj_per_mol": 345}
{"bond": "C-H", "radicals_formed": "O=[N+]([O-])N1[CH]C(Cl)CC1 + hydrogen atom, [H]", "bond_dissociation_enthalpy_kj_per_mol": 378}
{"bond": "C-H", "radicals_formed": "O=[N+]([O-])N1[CH]CC(Cl)C1 + hydrogen atom, [H]", "bond_dissociation_enthalpy_kj_per_mol": 389}
{"bond": "C-H", "radicals_formed": "O=[N+]([O-])N1CC[C](Cl)C1 + hydrogen atom, [H]", "bond_dissociation_enthalpy_kj_per_mol": 403}
{"bond": "C-H", "radicals_formed": "O=[N+]([O-])N1C[CH]C(Cl)C1 + hydrogen atom, [H]", "bond_dissociation_enthalpy_kj_per_mol": 411}

**O=[N+]([O-])N1CCC(F)C1**

{"bond": "N-N", "radicals_formed": "O=[N+][O-] + FC1CC[N]C1", "bond_dissociation_enthalpy_kj_per_mol": 193}
{"bond": "C-H", "radicals_formed": "O=[N+]([O-])N1[CH]C(F)CC1 + hydrogen atom, [H]", "bond_dissociation_enthalpy_kj_per_mol": 386}
{"bond": "C-H", "radicals_formed": "O=[N+]([O-])N1[CH]CC(F)C1 + hydrogen atom, [H]", "bond_dissociation_enthalpy_kj_per_mol": 390}
{"bond": "C-H", "radicals_formed": "O=[N+]([O-])N1C[CH]C(F)C1 + hydrogen atom, [H]", "bond_dissociation_enthalpy_kj_per_mol": 419}
{"bond": "C-H", "radicals_formed": "O=[N+]([O-])N1CC[C](F)C1 + hydrogen atom, [H]", "bond_dissociation_enthalpy_kj_per_mol": 421}
{"bond": "C-F", "radicals_formed": "O=[N+]([O-])N1C[CH]CC1 + fluorine atom, [F]", "bond_dissociation_enthalpy_kj_per_mol": 472}